Calculated bonds broken and formed (isolated molecules, 298.15 K, bond dissociation enthalpies in kJ/mol, ±2 kJ/mol)

ONc1nncnc1O + methane, C → CNO + Oc1cnncn1; broken N-C in ONc1nncnc1O 354.5, C-H in methane, C 438.0; formed N-C in CNO 288.7, C-H in Oc1cnncn1 457.0; ΔH 792.5 - 745.7 = 46.8 kJ/mol

ONc1nnsc1Cl + chloromethane, CCl → CNO + Clc1nnsc1Cl; broken N-C in ONc1nnsc1Cl 371.2, C-Cl in chloromethane, CCl 349.7; formed N-C in CNO 288.7, C-Cl in Clc1nnsc1Cl 410.8; ΔH 720.9 - 699.5 = 21.4 kJ/mol

ONc1nnsn1 + methane, C → methanol, CO + Nc1nnsn1; broken O-N in ONc1nnsn1 225.5, C-H in methane, C 438.0; formed O-C in methanol, CO 384.1, N-H in Nc1nnsn1 414.3; ΔH 663.5 - 798.4 = -134.9 kJ/mol